Enthalpies of homolysis (computed, isolated molecules, 298.15 K, ±0.019 eV):

C=COC(F)(F)F

bond: radicals formed | enthalpy of homolysis (eV)
C-O: [CH]=C (vinyl radical) + [O]C(F)(F)F | 4.753
C-O: C=C[O] + F[C](F)F | 3.494
C-F: C=CO[C](F)F + [F] (fluorine atom) | 5.545
C-H: [CH]=COC(F)(F)F + [H] (hydrogen atom) | 4.985
C-H: C=[C]OC(F)(F)F + [H] (hydrogen atom) | 4.867

C=Cc1nnsn1

C-C: [CH]=C (vinyl radical) + [c]1nnsn1 | 5.311
C-H: [CH]=Cc1nnsn1 + [H] (hydrogen atom) | 4.890
C-H: C=[C]c1nnsn1 + [H] (hydrogen atom) | 4.724

C1CNCCN1

C-H: [CH]1CNCCN1 + [H] (hydrogen atom) | 4.015
N-H: C1CNCC[N]1 + [H] (hydrogen atom) | 4.090

CC(=O)COC(=O)CF

C-C: [CH3] (methyl radical) + O=[C]COC(=O)CF | 3.733
C-C: C[C]=O (acetyl radical) + [CH2]OC(=O)CF | 3.560
C-O: [CH2]C(C)=O + [O]C(=O)CF | 3.642
C-O: CC(=O)C[O] + O=[C]CF | 4.278
C-C: CC(=O)CO[C]=O + [CH2]F | 4.008
C-F: [CH2]C(=O)OCC(C)=O + [F] (fluorine atom) | 4.527
C-H: [CH2]C(=O)COC(=O)CF + [H] (hydrogen atom) | 4.196
C-H: CC(=O)[CH]OC(=O)CF + [H] (hydrogen atom) | 3.945
C-H: CC(=O)COC(=O)[CH]F + [H] (hydrogen atom) | 4.068

COCNCCl

C-O: [CH3] (methyl radical) + [O]CNCCl | 3.624
C-O: C[O] (methoxy radical) + [CH2]NCCl | 3.601
C-N: [CH2]OC + [NH]CCl | 3.767
C-N: COC[NH] + [CH2]Cl | 3.751
C-Cl: [CH2]NCOC + [Cl] (chlorine atom) | 3.551
C-H: [CH2]OCNCCl + [H] (hydrogen atom) | 4.215
C-H: CO[CH]NCCl + [H] (hydrogen atom) | 4.131
N-H: COC[N]CCl + [H] (hydrogen atom) | 4.356
C-H: COCN[CH]Cl + [H] (hydrogen atom) | 4.179

CS(=O)C=C=CO

C-S: [CH3] (methyl radical) + O=[S]C=C=CO | 2.219
C-S: C[S]=O + [CH]=C=CO | 1.694
C-O: [CH]=C=CS(C)=O + [OH] (hydroxyl radical) | 3.645
C-H: [CH2]S(=O)C=C=CO + [H] (hydrogen atom) | 4.412
C-H: CS(=O)[C]=C=CO + [H] (hydrogen atom) | 3.891
C-H: CS(=O)C=C=[C]O + [H] (hydrogen atom) | 4.131
O-H: CS(=O)C=C=C[O] + [H] (hydrogen atom) | 3.647

Oc1nc(F)c[nH]1

C-O: [OH] (hydroxyl radical) + Fc1c[nH][c]n1 | 5.199
C-F: Oc1n[c]c[nH]1 + [F] (fluorine atom) | 5.626
O-H: [O]c1nc(F)c[nH]1 + [H] (hydrogen atom) | 3.262
C-H: Oc1nc(F)[c][nH]1 + [H] (hydrogen atom) | 5.164
N-H: OC1=NC(F)=C[N]1 + [H] (hydrogen atom) | 3.629